## Bond strengths (computed, isolated molecules, 298.15 K, ±0.5 kcal/mol)

### CCCOc1cccc(NC(C)=O)c1

{"bond": "C-H", "radicals_formed": "CCCOc1[c]ccc(NC(C)=O)c1 + [H]", "bond_dissociation_enthalpy_kcal_per_mol": 114.1}
{"bond": "C-H", "radicals_formed": "CCCOc1cc[c]c(NC(C)=O)c1 + [H]", "bond_dissociation_enthalpy_kcal_per_mol": 114.0}
{"bond": "C-H", "radicals_formed": "CCCOc1c[c]cc(NC(C)=O)c1 + [H]", "bond_dissociation_enthalpy_kcal_per_mol": 112.7}
{"bond": "C-H", "radicals_formed": "CCCOc1[c]c(NC(C)=O)ccc1 + [H]", "bond_dissociation_enthalpy_kcal_per_mol": 112.6}
{"bond": "C-N", "radicals_formed": "CCCOc1c[c]ccc1 + CC([NH])=O", "bond_dissociation_enthalpy_kcal_per_mol": 110.2}
{"bond": "C-O", "radicals_formed": "CCC[O] + CC(=O)Nc1c[c]ccc1", "bond_dissociation_enthalpy_kcal_per_mol": 102.8}
{"bond": "C-H", "radicals_formed": "[CH2]CCOc1cccc(NC(C)=O)c1 + [H]", "bond_dissociation_enthalpy_kcal_per_mol": 101.6}
{"bond": "C-H", "radicals_formed": "C[CH]COc1cccc(NC(C)=O)c1 + [H]", "bond_dissociation_enthalpy_kcal_per_mol": 99.5}
{"bond": "C-H", "radicals_formed": "[CH2]C(=O)Nc1cccc(OCCC)c1 + [H]", "bond_dissociation_enthalpy_kcal_per_mol": 97.8}
{"bond": "C-H", "radicals_formed": "CC[CH]Oc1cccc(NC(C)=O)c1 + [H]", "bond_dissociation_enthalpy_kcal_per_mol": 96.8}
{"bond": "N-H", "radicals_formed": "CCCOc1cccc([N]C(C)=O)c1 + [H]", "bond_dissociation_enthalpy_kcal_per_mol": 95.8}
{"bond": "C-C", "radicals_formed": "[CH3] + [CH2]COc1cccc(NC(C)=O)c1", "bond_dissociation_enthalpy_kcal_per_mol": 90.7}
{"bond": "C-C", "radicals_formed": "[CH2]C + [CH2]Oc1cccc(NC(C)=O)c1", "bond_dissociation_enthalpy_kcal_per_mol": 88.2}
{"bond": "C-C", "radicals_formed": "CCCOc1cccc(N[C]=O)c1 + [CH3]", "bond_dissociation_enthalpy_kcal_per_mol": 87.8}
{"bond": "C-N", "radicals_formed": "CCCOc1cccc([NH])c1 + C[C]=O", "bond_dissociation_enthalpy_kcal_per_mol": 83.0}
{"bond": "C-O", "radicals_formed": "[CH2]CC + CC(=O)Nc1cccc([O])c1", "bond_dissociation_enthalpy_kcal_per_mol": 68.4}

### CCCOc1cccc(SC)c1

{"bond": "C-H", "radicals_formed": "CCCOc1cc[c]c(SC)c1 + [H]", "bond_dissociation_enthalpy_kcal_per_mol": 114.3}
{"bond": "C-H", "radicals_formed": "CCCOc1[c]c(SC)ccc1 + [H]", "bond_dissociation_enthalpy_kcal_per_mol": 114.2}
{"bond": "C-H", "radicals_formed": "CCCOc1[c]ccc(SC)c1 + [H]", "bond_dissociation_enthalpy_kcal_per_mol": 113.3}
{"bond": "C-H", "radicals_formed": "CCCOc1c[c]cc(SC)c1 + [H]", "bond_dissociation_enthalpy_kcal_per_mol": 112.3}
{"bond": "C-O", "radicals_formed": "CCC[O] + CSc1c[c]ccc1", "bond_dissociation_enthalpy_kcal_per_mol": 102.1}
{"bond": "C-H", "radicals_formed": "[CH2]CCOc1cccc(SC)c1 + [H]", "bond_dissociation_enthalpy_kcal_per_mol": 101.6}
{"bond": "C-H", "radicals_formed": "C[CH]COc1cccc(SC)c1 + [H]", "bond_dissociation_enthalpy_kcal_per_mol": 100.0}
{"bond": "C-H", "radicals_formed": "CC[CH]Oc1cccc(SC)c1 + [H]", "bond_dissociation_enthalpy_kcal_per_mol": 96.6}
{"bond": "C-H", "radicals_formed": "[CH2]Sc1cccc(OCCC)c1 + [H]", "bond_dissociation_enthalpy_kcal_per_mol": 94.0}
{"bond": "C-C", "radicals_formed": "[CH3] + [CH2]COc1cccc(SC)c1", "bond_dissociation_enthalpy_kcal_per_mol": 90.7}
{"bond": "C-C", "radicals_formed": "[CH2]C + [CH2]Oc1cccc(SC)c1", "bond_dissociation_enthalpy_kcal_per_mol": 88.0}
{"bond": "C-S", "radicals_formed": "CCCOc1c[c]ccc1 + C[S]", "bond_dissociation_enthalpy_kcal_per_mol": 86.3}
{"bond": "C-O", "radicals_formed": "[CH2]CC + CSc1cccc([O])c1", "bond_dissociation_enthalpy_kcal_per_mol": 67.0}
{"bond": "C-S", "radicals_formed": "CCCOc1cccc([S])c1 + [CH3]", "bond_dissociation_enthalpy_kcal_per_mol": 66.9}

### CCOc1cccc(C#N)c1

{"bond": "C-C", "radicals_formed": "CCOc1c[c]ccc1 + [C]#N", "bond_dissociation_enthalpy_kcal_per_mol": 133.8}
{"bond": "C-H", "radicals_formed": "CCOc1cc[c]c(C#N)c1 + [H]", "bond_dissociation_enthalpy_kcal_per_mol": 115.5}
{"bond": "C-H", "radicals_formed": "CCOc1[c]c(C#N)ccc1 + [H]", "bond_dissociation_enthalpy_kcal_per_mol": 114.5}
{"bond": "C-H", "radicals_formed": "CCOc1c[c]cc(C#N)c1 + [H]", "bond_dissociation_enthalpy_kcal_per_mol": 113.3}
{"bond": "C-H", "radicals_formed": "CCOc1[c]ccc(C#N)c1 + [H]", "bond_dissociation_enthalpy_kcal_per_mol": 113.3}
{"bond": "C-O", "radicals_formed": "CC[O] + N#Cc1c[c]ccc1", "bond_dissociation_enthalpy_kcal_per_mol": 103.2}
{"bond": "C-H", "radicals_formed": "[CH2]COc1cccc(C#N)c1 + [H]", "bond_dissociation_enthalpy_kcal_per_mol": 103.0}
{"bond": "C-H", "radicals_formed": "C[CH]Oc1cccc(C#N)c1 + [H]", "bond_dissociation_enthalpy_kcal_per_mol": 96.7}
{"bond": "C-C", "radicals_formed": "[CH3] + [CH2]Oc1cccc(C#N)c1", "bond_dissociation_enthalpy_kcal_per_mol": 89.7}
{"bond": "C-O", "radicals_formed": "[CH2]C + N#Cc1cccc([O])c1", "bond_dissociation_enthalpy_kcal_per_mol": 70.4}

### CCOc1cccc(C(=O)O)c1

{"bond": "C-H", "radicals_formed": "CCOc1cc[c]c(C(=O)O)c1 + [H]", "bond_dissociation_enthalpy_kcal_per_mol": 114.8}
{"bond": "C-H", "radicals_formed": "CCOc1[c]c(C(=O)O)ccc1 + [H]", "bond_dissociation_enthalpy_kcal_per_mol": 114.0}
{"bond": "C-H", "radicals_formed": "CCOc1[c]ccc(C(=O)O)c1 + [H]", "bond_dissociation_enthalpy_kcal_per_mol": 113.3}
{"bond": "C-H", "radicals_formed": "CCOc1c[c]cc(C(=O)O)c1 + [H]", "bond_dissociation_enthalpy_kcal_per_mol": 113.0}
{"bond": "C-O", "radicals_formed": "CCOc1cccc([C]=O)c1 + [OH]", "bond_dissociation_enthalpy_kcal_per_mol": 109.5}
{"bond": "O-H", "radicals_formed": "CCOc1cccc(C([O])=O)c1 + [H]", "bond_dissociation_enthalpy_kcal_per_mol": 109.4}
{"bond": "C-C", "radicals_formed": "CCOc1c[c]ccc1 + O=[C]O", "bond_dissociation_enthalpy_kcal_per_mol": 107.1}
{"bond": "C-O", "radicals_formed": "CC[O] + O=C(O)c1c[c]ccc1", "bond_dissociation_enthalpy_kcal_per_mol": 102.9}
{"bond": "C-H", "radicals_formed": "[CH2]COc1cccc(C(=O)O)c1 + [H]", "bond_dissociation_enthalpy_kcal_per_mol": 102.9}
{"bond": "C-H", "radicals_formed": "C[CH]Oc1cccc(C(=O)O)c1 + [H]", "bond_dissociation_enthalpy_kcal_per_mol": 96.7}
{"bond": "C-C", "radicals_formed": "[CH3] + [CH2]Oc1cccc(C(=O)O)c1", "bond_dissociation_enthalpy_kcal_per_mol": 89.5}
{"bond": "C-O", "radicals_formed": "[CH2]C + [O]c1cccc(C(=O)O)c1", "bond_dissociation_enthalpy_kcal_per_mol": 69.3}

### CCOc1cccc(C(C)(C)C)c1

{"bond": "C-H", "radicals_formed": "CCOc1[c]ccc(C(C)(C)C)c1 + [H]", "bond_dissociation_enthalpy_kcal_per_mol": 112.9}
{"bond": "C-H", "radicals_formed": "CCOc1cc[c]c(C(C)(C)C)c1 + [H]", "bond_dissociation_enthalpy_kcal_per_mol": 112.3}
{"bond": "C-H", "radicals_formed": "CCOc1c[c]cc(C(C)(C)C)c1 + [H]", "bond_dissociation_enthalpy_kcal_per_mol": 112.1}
{"bond": "C-H", "radicals_formed": "CCOc1[c]c(C(C)(C)C)ccc1 + [H]", "bond_dissociation_enthalpy_kcal_per_mol": 111.3}
{"bond": "C-H", "radicals_formed": "[CH2]COc1cccc(C(C)(C)C)c1 + [H]", "bond_dissociation_enthalpy_kcal_per_mol": 102.7}
{"bond": "C-H", "radicals_formed": "[CH2]C(C)(C)c1cccc(OCC)c1 + [H]", "bond_dissociation_enthalpy_kcal_per_mol": 102.1}
{"bond": "C-O", "radicals_formed": "CC[O] + CC(C)(C)c1c[c]ccc1", "bond_dissociation_enthalpy_kcal_per_mol": 101.9}
{"bond": "C-C", "radicals_formed": "CCOc1c[c]ccc1 + C[C](C)C", "bond_dissociation_enthalpy_kcal_per_mol": 98.1}
{"bond": "C-H", "radicals_formed": "C[CH]Oc1cccc(C(C)(C)C)c1 + [H]", "bond_dissociation_enthalpy_kcal_per_mol": 96.0}
{"bond": "C-C", "radicals_formed": "[CH3] + [CH2]Oc1cccc(C(C)(C)C)c1", "bond_dissociation_enthalpy_kcal_per_mol": 88.7}
{"bond": "C-C", "radicals_formed": "CCOc1cccc([C](C)C)c1 + [CH3]", "bond_dissociation_enthalpy_kcal_per_mol": 76.4}
{"bond": "C-O", "radicals_formed": "[CH2]C + CC(C)(C)c1cccc([O])c1", "bond_dissociation_enthalpy_kcal_per_mol": 66.6}

### CCOc1cccc(C(N)=O)c1

{"bond": "C-H", "radicals_formed": "CCOc1[c]ccc(C(N)=O)c1 + [H]", "bond_dissociation_enthalpy_kcal_per_mol": 113.5}
{"bond": "C-H", "radicals_formed": "CCOc1c[c]cc(C(N)=O)c1 + [H]", "bond_dissociation_enthalpy_kcal_per_mol": 112.8}
{"bond": "C-H", "radicals_formed": "CCOc1[c]c(C(N)=O)ccc1 + [H]", "bond_dissociation_enthalpy_kcal_per_mol": 111.8}
{"bond": "C-H", "radicals_formed": "CCOc1cc[c]c(C(N)=O)c1 + [H]", "bond_dissociation_enthalpy_kcal_per_mol": 111.8}
{"bond": "N-H", "radicals_formed": "CCOc1cccc(C([NH])=O)c1 + [H]", "bond_dissociation_enthalpy_kcal_per_mol": 110.5}
{"bond": "C-O", "radicals_formed": "CC[O] + NC(=O)c1c[c]ccc1", "bond_dissociation_enthalpy_kcal_per_mol": 103.0}
{"bond": "C-H", "radicals_formed": "[CH2]COc1cccc(C(N)=O)c1 + [H]", "bond_dissociation_enthalpy_kcal_per_mol": 102.8}
{"bond": "C-C", "radicals_formed": "CCOc1c[c]ccc1 + N[C]=O", "bond_dissociation_enthalpy_kcal_per_mol": 100.9}
{"bond": "C-N", "radicals_formed": "CCOc1cccc([C]=O)c1 + [NH2]", "bond_dissociation_enthalpy_kcal_per_mol": 98.1}
{"bond": "C-H", "radicals_formed": "C[CH]Oc1cccc(C(N)=O)c1 + [H]", "bond_dissociation_enthalpy_kcal_per_mol": 96.8}
{"bond": "C-C", "radicals_formed": "[CH3] + [CH2]Oc1cccc(C(N)=O)c1", "bond_dissociation_enthalpy_kcal_per_mol": 89.4}
{"bond": "C-O", "radicals_formed": "[CH2]C + NC(=O)c1cccc([O])c1", "bond_dissociation_enthalpy_kcal_per_mol": 68.5}